**Bond dissociation enthalpies of CC(C)C1CCC(O)C1 (calculated, gas phase, 298.15 K, ±2 kJ/mol)**

{"bond": "C-C", "radicals_formed": "methyl radical, [CH3] + C[CH]C1CCC(O)C1", "bond_dissociation_enthalpy_kj_per_mol": 370}
{"bond": "C-C", "radicals_formed": "isopropyl radical, C[CH]C + OC1C[CH]CC1", "bond_dissociation_enthalpy_kj_per_mol": 354}
{"bond": "C-O", "radicals_formed": "CC(C)C1C[CH]CC1 + hydroxyl radical, [OH]", "bond_dissociation_enthalpy_kj_per_mol": 389}
{"bond": "C-H", "radicals_formed": "[CH2]C(C)C1CCC(O)C1 + hydrogen atom, [H]", "bond_dissociation_enthalpy_kj_per_mol": 426}
{"bond": "C-H", "radicals_formed": "C[C](C)C1CCC(O)C1 + hydrogen atom, [H]", "bond_dissociation_enthalpy_kj_per_mol": 406}
{"bond": "C-H", "radicals_formed": "CC(C)[C]1CCC(O)C1 + hydrogen atom, [H]", "bond_dissociation_enthalpy_kj_per_mol": 400}
{"bond": "C-H", "radicals_formed": "CC(C)C1[CH]CC(O)C1 + hydrogen atom, [H]", "bond_dissociation_enthalpy_kj_per_mol": 406}
{"bond": "C-H", "radicals_formed": "CC(C)C1C[CH]C(O)C1 + hydrogen atom, [H]", "bond_dissociation_enthalpy_kj_per_mol": 406}
{"bond": "C-H", "radicals_formed": "CC(C)C1CC[C](O)C1 + hydrogen atom, [H]", "bond_dissociation_enthalpy_kj_per_mol": 399}
{"bond": "O-H", "radicals_formed": "CC(C)C1CCC([O])C1 + hydrogen atom, [H]", "bond_dissociation_enthalpy_kj_per_mol": 437}
{"bond": "C-H", "radicals_formed": "CC(C)C1[CH]C(O)CC1 + hydrogen atom, [H]", "bond_dissociation_enthalpy_kj_per_mol": 408}